Conformers, computed (gas phase, atoms numbered as in the SMILES, hydrogens last, ±0.4 kJ/mol)

CO[C@@H]1CS[C@@H](C)[C@H](S(N)(=O)=O)C1

conformer,shape,energy above the lowest (kJ/mol)
1,C1-O2-C3-C4 -77°; C6-C8-S9-N10 -173°; C8-S9-N10-H25 109°; O2 on C3 equatorial; C7 on C6 equatorial; S9 on C8 equatorial,0.0
2,C1-O2-C3-C4 -160°; C6-C8-S9-N10 -174°; C8-S9-N10-H25 -123°; O2 on C3 equatorial; C7 on C6 equatorial; S9 on C8 equatorial,1.5
3,C1-O2-C3-C4 -74°; C6-C8-S9-N10 -54°; C8-S9-N10-H25 -115°; O2 on C3 equatorial; C7 on C6 equatorial; S9 on C8 equatorial,2.0
4,C1-O2-C3-C4 -78°; C6-C8-S9-N10 78°; C8-S9-N10-H25 119°; O2 on C3 equatorial; C7 on C6 equatorial; S9 on C8 equatorial,2.7
5,C1-O2-C3-C4 61°; C6-C8-S9-N10 -174°; C8-S9-N10-H25 -122°; O2 on C3 equatorial; C7 on C6 equatorial; S9 on C8 equatorial,9.9

CO[C@@H]1CS[C@H](C)[C@@H](S(N)(=O)=O)C1

conformer,shape,energy above the lowest (kJ/mol)
1,C1-O2-C3-C4 -61°; C6-C8-S9-N10 174°; C8-S9-N10-H25 -113°; O2 on C3 axial; C7 on C6 equatorial; S9 on C8 equatorial,0.0
2,C1-O2-C3-C4 -169°; C6-C8-S9-N10 -77°; C8-S9-N10-H25 -120°; O2 on C3 axial; C7 on C6 equatorial; S9 on C8 equatorial,2.6
3,C1-O2-C3-C4 -80°; C6-C8-S9-N10 -160°; C8-S9-N10-H25 -125°; O2 on C3 equatorial; C7 on C6 axial; S9 on C8 axial,6.5
4,C1-O2-C3-C4 -155°; C6-C8-S9-N10 -158°; C8-S9-N10-H25 106°; O2 on C3 equatorial; C7 on C6 axial; S9 on C8 axial,8.3
5,C1-O2-C3-C4 -155°; C6-C8-S9-N10 -171°; C8-S9-N10-H25 -121°,12.1

CO[C@@H]1CS[C@H](C)[C@H](S(N)(=O)=O)C1

conformer,shape,energy above the lowest (kJ/mol)
1,C1-O2-C3-C4 -159°; C6-C8-S9-N10 163°; C8-S9-N10-H25 125°; O2 on C3 equatorial; C7 on C6 axial; S9 on C8 equatorial,0.0
2,C1-O2-C3-C4 -78°; C6-C8-S9-N10 -80°; C8-S9-N10-H25 121°; O2 on C3 equatorial; C7 on C6 axial; S9 on C8 equatorial,2.3
3,C1-O2-C3-C4 -162°; C6-C8-S9-N10 51°; C8-S9-N10-H25 113°; O2 on C3 equatorial; C7 on C6 axial; S9 on C8 equatorial,2.8
4,C1-O2-C3-C4 -77°; C6-C8-S9-N10 49°; C8-S9-N10-H25 113°; O2 on C3 equatorial; C7 on C6 axial; S9 on C8 equatorial,3.1
5,C1-O2-C3-C4 -70°; C6-C8-S9-N10 -57°; C8-S9-N10-H25 -54°; O2 on C3 axial; C7 on C6 equatorial; S9 on C8 axial; hydrogen bond N10-H···O2 1.96 Å,6.5